Relaxed molecules, calculated positions (Å). Atoms in no particular order

Positions:
C1 0.155 -0.943 -1.050
C2 0.242 0.502 -0.604
H3 0.003 1.171 -1.428
O4 0.504 -1.851 -0.011
O5 -0.839 -0.078 1.661
H6 -0.881 -1.168 -1.305
H7 0.773 -1.118 -1.933
H8 1.439 -1.718 0.175
H9 -0.457 -0.931 1.415
O10 -1.019 2.129 0.857
B11 -0.573 0.855 0.716
Br12 2.130 0.895 -0.188
H13 -1.477 2.256 1.691

Bonds of each atom but hydrogen, with their lengths:
C1: C2 1.515, O4 1.423, H6 1.090, H7 1.092
C2: C1 1.515, H3 1.088, B11 1.591, Br12 1.973
O4: C1 1.423, H8 0.963
O5: H9 0.966, B11 1.354
O10: B11 1.357, H13 0.960
B11: C2 1.591, O5 1.354, O10 1.357
Br12: C2 1.973

C2 [C@H]: H3, Br12, B11 anticlockwise seen from C1

SMILES: OC[C@H](Br)B(O)O

Atoms in the order of the SMILES: O4, C1, C2, Br12, B11, O5, O10

Positions:
H1 -4.336 -1.310 -3.012
H2 -3.212 0.026 -3.522
C3 -3.728 0.051 -1.359
H4 1.486 -0.530 -0.934
C5 -2.639 -0.949 -1.617
H6 3.009 2.732 0.125
O7 1.817 -1.139 1.700
C8 0.854 0.148 -0.357
H9 3.314 -1.082 3.135
O10 0.846 1.209 2.186
C11 -0.587 -0.352 -0.292
C12 -1.213 -0.474 -1.676
H13 1.658 -0.842 3.750
C14 3.358 2.257 1.041
O15 3.084 0.851 1.005
C16 2.273 -1.385 3.037
H17 -0.616 -1.154 -2.290
H18 0.895 1.126 -0.844
H19 -1.178 0.330 0.320
H20 4.434 2.360 1.114
C21 -3.592 -0.586 -2.717
H22 -2.778 -1.926 -1.172
H23 -4.565 -0.242 -0.744
H24 -1.184 0.501 -2.174
P25 1.590 0.359 1.256
H26 -0.611 -1.324 0.205
H27 -3.433 1.086 -1.261
H28 2.871 2.713 1.898
H29 2.185 -2.454 3.201

Bonds of each atom but hydrogen, with their lengths:
C3: C5 1.501, C21 1.506, H23 1.079, H27 1.081
C5: C3 1.501, C12 1.504, C21 1.500, H22 1.083
O7: C16 1.434, P25 1.579
C8: H4 1.092, C11 1.527, H18 1.093, P25 1.785
O10: P25 1.463
C11: C8 1.527, C12 1.524, H19 1.090, H26 1.092
C12: C5 1.504, C11 1.524, H17 1.094, H24 1.095
C14: H6 1.089, O15 1.433, H20 1.083, H28 1.086
O15: C14 1.433, P25 1.593
C16: O7 1.434, H9 1.089, H13 1.087, H29 1.085
C21: H1 1.079, H2 1.080, C3 1.506, C5 1.500
P25: O7 1.579, C8 1.785, O10 1.463, O15 1.593

Double bond: O10=P25

SMILES: COP(=O)(CCCC1CC1)OC

Atoms in the order of the SMILES: C14, O15, P25, O10, C8, C11, C12, C5, C21, C3, O7, C16

Positions:
C1 0.451 -0.098 -1.890
H2 1.610 1.259 -0.689
H3 -0.813 -0.830 2.313
H4 -2.462 -0.797 1.672
C5 -1.082 0.590 0.791
H6 0.645 0.345 -2.866
H7 2.555 -0.001 -1.495
H8 0.300 -1.171 -2.004
C9 1.627 0.206 -0.962
C10 -1.614 -0.183 1.957
H11 -1.888 0.516 2.739
C12 1.624 -0.600 0.258
O13 -0.758 0.526 -1.505
N14 1.611 -1.249 1.215
O15 -0.560 1.664 0.806
O16 -1.244 -0.174 -0.342

Bonds of each atom but hydrogen, with their lengths:
C1: H6 1.089, H8 1.090, C9 1.529, O13 1.414
C5: C10 1.497, O15 1.194, O16 1.376
C9: C1 1.529, H2 1.088, H7 1.090, C12 1.462
C10: H3 1.089, H4 1.085, C5 1.497, H11 1.084
C12: C9 1.462, N14 1.156
O13: C1 1.414, O16 1.442
N14: C12 1.156
O15: C5 1.194
O16: C5 1.376, O13 1.442

Double bond: C5=O15
Triple bond: C12#N14

SMILES: CC(=O)OOCCC#N

Atoms in the order of the SMILES: C10, C5, O15, O16, O13, C1, C9, C12, N14

Positions:
H1 1.160 -1.268 1.122
H2 -2.361 0.356 2.869
C3 -2.829 0.175 1.904
H4 0.962 -0.761 -1.899
C5 0.724 -1.432 0.140
C6 1.847 1.814 -1.676
H7 1.939 2.820 -1.281
H8 2.799 1.477 -2.084
C9 1.361 0.878 -0.603
O10 -1.216 -1.380 1.437
H11 2.467 -0.889 -1.010
H12 0.804 -2.495 -0.089
C13 -0.744 -1.091 0.193
O14 -1.397 -0.651 -0.708
H15 1.123 1.810 -2.493
O16 -2.640 -1.176 1.504
H17 -2.443 0.859 1.151
C18 1.417 -0.601 -0.920
O19 0.935 1.278 0.459
H20 -3.908 0.274 1.984

Bonds of each atom but hydrogen, with their lengths:
C3: H2 1.088, O16 1.422, H17 1.088, H20 1.086
C5: H1 1.087, H12 1.090, C13 1.508, C18 1.515
C6: H7 1.085, H8 1.089, C9 1.505, H15 1.092
C9: C6 1.505, C18 1.514, O19 1.212
O10: C13 1.362, O16 1.440
C13: C5 1.508, O10 1.362, O14 1.197
O14: C13 1.197
O16: C3 1.422, O10 1.440
C18: H4 1.091, C5 1.515, C9 1.514, H11 1.092
O19: C9 1.212

Double bonds: C9=O19, C13=O14

SMILES: COOC(=O)CCC(C)=O

Atoms in the order of the SMILES: C3, O16, O10, C13, O14, C5, C18, C9, C6, O19

Positions:
H1 0.002 0.587 -2.021
H2 0.496 -2.917 1.095
C3 -0.261 3.225 -1.334
O4 -1.912 -1.363 -1.860
H5 -2.308 -0.810 0.040
S6 -0.610 1.929 -0.134
H7 1.352 0.747 -0.891
H8 2.153 -1.012 1.052
N9 0.028 -0.842 1.059
C10 -1.573 -1.011 -0.758
C11 0.276 0.588 -0.966
H12 0.811 3.386 -1.429
H13 -0.686 2.978 -2.305
H14 0.484 -1.533 -0.901
H15 -1.228 -2.521 1.193
C16 -0.119 -0.766 -0.385
H17 -0.190 -2.244 2.590
H18 1.501 0.629 1.306
H19 -0.722 4.138 -0.964
H20 1.399 -0.564 2.593
C21 1.344 -0.425 1.514
C22 -0.235 -2.202 1.504

Bonds of each atom but hydrogen, with their lengths:
C3: S6 1.800, H12 1.088, H13 1.088, H19 1.088
O4: C10 1.205
S6: C3 1.800, C11 1.810
N9: C16 1.453, C21 1.454, C22 1.455
C10: O4 1.205, H5 1.103, C16 1.521
C11: H1 1.090, S6 1.810, H7 1.090, C16 1.525
C16: N9 1.453, C10 1.521, C11 1.525, H14 1.104
C21: H8 1.101, N9 1.454, H18 1.086, H20 1.089
C22: H2 1.101, N9 1.455, H15 1.088, H17 1.088

Double bond: O4=C10

C16 [C@H]: H14, C10, N9 anticlockwise seen from C11

SMILES: CSC[C@H](C=O)N(C)C

Atoms in the order of the SMILES: C3, S6, C11, C16, C10, O4, N9, C22, C21

Positions:
C1 -0.767 -1.159 1.299
C2 -0.587 0.338 1.328
O3 -0.849 -1.719 -0.005
C4 2.258 1.553 -0.722
F5 1.859 2.861 -0.957
H6 -1.673 -1.421 1.854
H7 2.888 1.231 -1.548
H8 -2.014 -1.845 -1.651
H9 -2.109 -0.277 -0.814
H10 0.132 2.163 0.665
H11 -2.914 -1.707 -0.125
H12 0.074 -1.657 1.778
C13 -2.040 -1.359 -0.681
H14 0.818 -1.256 -0.538
O15 1.567 -0.646 -0.518
H16 -1.138 0.850 2.108
H17 0.477 0.773 -1.566
H18 2.822 1.527 0.210
C19 0.157 1.090 0.513
C20 1.037 0.656 -0.628

Bonds of each atom but hydrogen, with their lengths:
C1: C2 1.508, O3 1.422, H6 1.094, H12 1.088
C2: C1 1.508, H16 1.084, C19 1.335
O3: C1 1.422, C13 1.416
C4: F5 1.388, H7 1.088, H18 1.090, C20 1.518
F5: C4 1.388
C13: O3 1.416, H8 1.085, H9 1.092, H11 1.093
O15: H14 0.966, C20 1.410
C19: C2 1.335, H10 1.084, C20 1.505
C20: C4 1.518, O15 1.410, H17 1.099, C19 1.505

Double bond: C2=C19

C20 [C@H]: H17, O15, C4 anticlockwise seen from C19
C2=C19 Z: C1 and C20 on the same side

SMILES: COC/C=C\[C@H](O)CF

Atoms in the order of the SMILES: C13, O3, C1, C2, C19, C20, O15, C4, F5

Positions:
H1 -0.853 -1.952 -0.144
C2 0.731 1.535 -0.374
H3 1.533 -1.807 2.774
H4 -2.194 -0.099 2.885
H5 -2.207 -2.181 -2.122
H6 2.460 1.688 -1.142
H7 2.261 -0.317 0.922
C8 0.359 0.678 0.811
C9 -0.903 0.743 1.388
H10 -1.634 1.466 1.049
O11 2.057 1.964 -0.306
H12 0.049 2.393 -0.413
C13 -1.217 -0.132 2.422
H14 -1.605 0.666 -1.391
Si15 -0.919 -1.697 -1.593
C16 -0.823 0.159 -1.956
H17 -1.018 0.271 -3.023
C18 0.851 -1.076 2.360
C19 1.260 -0.250 1.321
O20 1.465 0.613 -2.424
C21 0.521 0.742 -1.672
H22 0.196 -2.371 -2.279
N23 -0.367 -1.037 2.909

Bonds of each atom but hydrogen, with their lengths:
C2: C8 1.509, O11 1.395, H12 1.097, C21 1.535
C8: C2 1.509, C9 1.389, C19 1.390
C9: C8 1.389, H10 1.083, C13 1.390
O11: C2 1.395, H6 0.968
C13: H4 1.082, C9 1.390, N23 1.334
Si15: H1 1.473, H5 1.474, C16 1.894, H22 1.472
C16: H14 1.090, Si15 1.894, H17 1.090, C21 1.492
C18: H3 1.082, C19 1.389, N23 1.337
C19: H7 1.080, C8 1.390, C18 1.389
O20: C21 1.214
C21: C2 1.535, C16 1.492, O20 1.214
N23: C13 1.334, C18 1.337

Double bond: O20=C21
Aromatic bonds: C8:C9, C8:C19, C9:C13, C13:N23, C18:C19, C18:N23

C2 [C@H]: H12, O11, C8 anticlockwise seen from C21

SMILES: O=C(C[SiH3])[C@H](O)c1ccncc1

Atoms in the order of the SMILES: O20, C21, C16, Si15, C2, O11, C8, C9, C13, N23, C18, C19

Positions:
H1 1.149 0.528 2.481
H2 -0.439 1.293 0.613
H3 2.407 -0.616 1.969
C4 0.086 0.543 -2.646
P5 0.247 -1.483 1.472
F6 -0.466 3.404 -0.506
C7 0.161 -0.646 -0.127
F8 0.090 3.336 -2.623
H9 -2.120 -1.669 1.660
H10 1.476 -0.933 3.442
C11 -0.233 1.290 -1.512
C12 -1.348 -1.178 2.248
H13 0.692 -1.369 -3.398
H14 0.067 1.013 -3.619
O15 0.593 -2.911 1.338
C16 0.479 -1.389 -1.262
C17 0.441 -0.793 -2.518
H18 -1.566 -0.113 2.318
C19 -0.198 0.697 -0.257
C20 -0.655 2.722 -1.665
C21 1.428 -0.523 2.434
H22 -1.702 2.838 -1.945
H23 0.752 -2.428 -1.141
H24 -1.337 -1.611 3.248

Bonds of each atom but hydrogen, with their lengths:
C4: C11 1.395, H14 1.081, C17 1.388
P5: C7 1.807, C12 1.800, O15 1.475, C21 1.801
F6: C20 1.358
C7: P5 1.807, C16 1.393, C19 1.396
F8: C20 1.360
C11: C4 1.395, C19 1.388, C20 1.501
C12: P5 1.800, H9 1.088, H18 1.089, H24 1.090
O15: P5 1.475
C16: C7 1.393, C17 1.391, H23 1.081
C17: C4 1.388, H13 1.081, C16 1.391
C19: H2 1.082, C7 1.396, C11 1.388
C20: F6 1.358, F8 1.360, C11 1.501, H22 1.090
C21: H1 1.088, H3 1.088, P5 1.801, H10 1.089

Double bond: P5=O15
Aromatic bonds: C4:C11, C4:C17, C7:C16, C7:C19, C11:C19, C16:C17

SMILES: CP(C)(=O)c1cccc(C(F)F)c1

Atoms in the order of the SMILES: C12, P5, C21, O15, C7, C16, C17, C4, C11, C20, F8, F6, C19